**Computed torsional profiles (gas phase, the rest relaxed at each angle, atoms numbered as in the SMILES, hydrogens last, from a machine-learned potential, ±0.4 kJ/mol)**

FC(F)c1cccs1

F1-C2-C4-C5 angle (degrees): energy (kJ/mol)
-120: 0
-60: 4
0: 2
60: 4
120: 0
180: 4

COCN=C=N

O2-C3-N4-C5 angle (degrees): energy (kJ/mol)
-120: 1
-60: 2
0: 0
60: 2
120: 1
180: 1

CS(=O)(=O)CCF

S2-C5-C6-F7 angle (degrees): energy (kJ/mol)
-120: 13
-60: 2
0: 30
60: 2
120: 13
180: 8